Computed reaction enthalpies from bond strengths (isolated molecules, 298.15 K, bond dissociation enthalpies in kJ/mol, machine-learned potential, ±1.9 kJ/mol):

Clc1cnn[nH]1 + CCl -> C + Clc1nn[nH]c1Cl; broken H-C in Clc1cnn[nH]1 506.1, C-Cl in CCl 349.7; formed H-C in C 438.0, C-Cl in Clc1nn[nH]c1Cl 422.5; ΔH 855.8 - 860.5 = -4.7 kJ/mol

Clc1cnncn1 + F -> Fc1nncc(Cl)n1 + [H][H]; broken C-H in Clc1cnncn1 463.8, F-H in F 570.3; formed C-F in Fc1nncc(Cl)n1 536.9, H-H in [H][H] 435.4; ΔH 1034.1 - 972.3 = 61.8 kJ/mol

Clc1cnno1 + Cl -> Clc1nnoc1Cl + [H][H]; broken C-H in Clc1cnno1 515.1, Cl-H in Cl 431.1; formed C-Cl in Clc1nnoc1Cl 424.3, H-H in [H][H] 435.4; ΔH 946.2 - 859.7 = 86.5 kJ/mol

Clc1conc1Cl + CCl -> Cc1nocc1Cl + ClCl; broken C-Cl in Clc1conc1Cl 413.3, C-Cl in CCl 349.7; formed C-C in Cc1nocc1Cl 471.8, Cl-Cl in ClCl 242.0; ΔH 763.0 - 713.8 = 49.2 kJ/mol